# Effects of one substituent, calculated (gas phase, 298.15 K, ±2 kJ/mol)

## Bond dissociation enthalpy

| substituent | molecule | product | bond dissociation enthalpy (kJ/mol) |
| --- | --- | --- | --- |
| dimethylamino | CN(C)C(C=O)CS | CN(C)C([CH]S)C=O + [H] | 387 |
| aminomethyl | NCC(C=O)CS | NCC([CH]S)C=O + [H] | 391 |
| 4-nitrophenyl | O=CC(CS)c1ccc([N+](=O)[O-])cc1 | O=CC([CH]S)c1ccc([N+](=O)[O-])cc1 + [H] | 393 |
| isopropyl | CC(C)C(C=O)CS | CC(C)C([CH]S)C=O + [H] | 393 |
| 2-thienyl | O=CC(CS)c1cccs1 | O=CC([CH]S)c1cccs1 + [H] | 394 |
| H | O=CCCS | O=CC[CH]S + [H] | 395 |
| propynyl | CC#CC(C=O)CS | CC#CC([CH]S)C=O + [H] | 398 |

| substituent | molecule | product | bond dissociation enthalpy (kJ/mol) |
| --- | --- | --- | --- |
| hydroxymethyl | N#Cc1ccc(CO)cc1 | N#Cc1[c]cc(CO)cc1 + [H] | 477 |
| cyclopropyl | (4-cyanophenyl)cyclopropane, N#Cc1ccc(C2CC2)cc1 | N#Cc1[c]cc(C2CC2)cc1 + [H] | 478 |
| amino | N#Cc1ccc(N)cc1 | N#Cc1[c]cc(N)cc1 + [H] | 478 |
| ethyl | CCc1ccc(C#N)cc1 | CCc1c[c]c(C#N)cc1 + [H] | 478 |
| methylthio | CSc1ccc(C#N)cc1 | CSc1c[c]c(C#N)cc1 + [H] | 479 |
| mercapto | N#Cc1ccc(S)cc1 | N#Cc1[c]cc(S)cc1 + [H] | 479 |
| vinyl | C=Cc1ccc(C#N)cc1 | C=Cc1c[c]c(C#N)cc1 + [H] | 479 |
| cyano | N#Cc1ccc(C#N)cc1 | N#Cc1[c]cc(C#N)cc1 + [H] | 482 |

## Proton affinity

| substituent | molecule | product | proton affinity (kJ/mol) |
| --- | --- | --- | --- |
| hydroxy | CC(=O)Oc1cccc(O)n1 | CC(=O)Oc1cccc(O)[nH+]1 | 923 |
| methoxy | COc1cccc(OC(C)=O)n1 | COc1cccc(OC(C)=O)[nH+]1 | 940 |
| methoxycarbonyl | COC(=O)c1cccc(OC(C)=O)n1 | COC(=O)c1cccc(OC(C)=O)[nH+]1 | 950 |
| amino | CC(=O)Oc1cccc(N)n1 | CC(=O)Oc1cccc(N)[nH+]1 | 954 |
| hydroxymethyl | CC(=O)Oc1cccc(CO)n1 | CC(=O)Oc1cccc(CO)[nH+]1 | 956 |
| phenyl | CC(=O)Oc1cccc(-c2ccccc2)n1 | CC(=O)Oc1cccc(-c2ccccc2)[nH+]1 | 962 |
| tert-butyl | CC(=O)Oc1cccc(C(C)(C)C)n1 | CC(=O)Oc1cccc(C(C)(C)C)[nH+]1 | 965 |
| aminomethyl | CC(=O)Oc1cccc(CN)n1 | CC(=O)Oc1cccc(CN)[nH+]1 | 978 |